**Computed conformers of C1CC[C@@H]2OOC[C@]23CCCOCC[C@@H]3C1 (gas phase, atoms numbered as in the SMILES, hydrogens last, from a machine-learned potential, ±0.1 kcal/mol)**

conformer: shape | ΔE (kcal/mol)
1: differs in other angles | 0.00
2: differs in other angles | 0.63
3: differs in other angles | 0.91
4: differs in other angles | 3.55
5: differs in other angles | 6.97